Bond dissociation enthalpy by substituent, calculated (gas phase, 298.15 K, machine-learned potential, ±0.02 eV):

| substituent | molecule | product | bond dissociation enthalpy (eV) |
| --- | --- | --- | --- |
| dimethylamino | CC(=O)OCOc1cccc(N(C)C)c1 | CC(=O)OCOc1c[c]cc(N(C)C)c1 + [H] | 4.864 |
| trifluoromethyl | CC(=O)OCOc1cccc(C(F)(F)F)c1 | CC(=O)OCOc1c[c]cc(C(F)(F)F)c1 + [H] | 4.917 |
| hydroxymethyl | CC(=O)OCOc1cccc(CO)c1 | CC(=O)OCOc1c[c]cc(CO)c1 + [H] | 4.877 |
| bromo | CC(=O)OCOc1cccc(Br)c1 | CC(=O)OCOc1c[c]cc(Br)c1 + [H] | 4.896 |
| ethynyl | C#Cc1cccc(OCOC(C)=O)c1 | C#Cc1c[c]cc(OCOC(C)=O)c1 + [H] | 4.902 |

| substituent | molecule | product | bond dissociation enthalpy (eV) |
| --- | --- | --- | --- |
| difluoromethyl | FC(F)CCS | [CH2]C(F)F + [CH2]S | 3.710 |
| 2-hydroxyethyl | OCCCCS | [CH2]CCO + [CH2]S | 3.612 |
| amino | NCCS | [CH2]N + [CH2]S | 3.343 |
| H | CCS | [CH3] + [CH2]S | 3.628 |
| acetoxy | CC(=O)OCCS | [CH2]OC(C)=O + [CH2]S | 3.619 |